Vibrations (calculated, gas phase, harmonic):

CSc1coc([N+](=O)[O-])n1, C4H4N2O3S:

Vibrational wavenumbers, cm⁻¹: 38, 53, 114, 143, 168, 217, 315, 362, 386, 513, 578, 626, 672, 730, 765, 789, 840, 970, 984, 986, 1003, 1130, 1182, 1238, 1318, 1358, 1397, 1474, 1493, 1554, 1593, 1621, 3060, 3158, 3167, 3308
Zero-point energy: 235.1 kJ/mol
Entropy at 298.15 K (vibrations below 60 cm^-1 counted as 60): 407.7 J/(mol K)
Rotational constants (GHz): 2.948, 0.653, 0.552

CSc1cocn1, C4H5NOS:

Vibrational wavenumbers, cm⁻¹: 56, 144, 158, 286, 342, 489, 625, 686, 732, 773, 862, 926, 960, 982, 998, 1088, 1141, 1186, 1243, 1330, 1355, 1473, 1494, 1553, 1575, 3058, 3154, 3163, 3284, 3307
Zero-point energy: 229.8 kJ/mol
Entropy at 298.15 K (vibrations below 60 cm^-1 counted as 60): 347.9 J/(mol K)
Rotational constants (GHz): 5.964, 1.511, 1.297

CSc1nc(Br)co1, C4H4BrNOS:

Vibrational wavenumbers, cm⁻¹: 75, 123, 130, 168, 263, 295, 326, 396, 548, 621, 711, 739, 743, 949, 961, 990, 1009, 1117, 1165, 1212, 1307, 1364, 1467, 1482, 1529, 1583, 3068, 3169, 3174, 3316
Zero-point energy: 203.4 kJ/mol
Entropy at 298.15 K (vibrations below 60 cm^-1 counted as 60): 386.2 J/(mol K)
Rotational constants (GHz): 3.340, 0.527, 0.457

CSc1nc(C(=O)O)co1, C5H5NO3S:

Vibrational wavenumbers, cm⁻¹: 63, 95, 116, 134, 172, 214, 286, 367, 371, 493, 591, 601, 649, 708, 735, 745, 769, 824, 951, 989, 990, 1010, 1123, 1152, 1208, 1287, 1322, 1363, 1396, 1469, 1484, 1545, 1642, 1840, 3066, 3167, 3171, 3315, 3714
Zero-point energy: 270.0 kJ/mol
Entropy at 298.15 K (vibrations below 60 cm^-1 counted as 60): 406.9 J/(mol K)
Rotational constants (GHz): 2.710, 0.671, 0.540

CSc1nc(C2CC2)co1, C7H9NOS:

Vibrational wavenumbers, cm⁻¹: 55, 90, 109, 125, 162, 213, 245, 347, 423, 441, 474, 658, 670, 721, 739, 742, 796, 833, 910, 925, 955, 989, 998, 1010, 1057, 1076, 1086, 1113, 1127, 1187, 1210, 1223, 1278, 1344, 1362, 1397, 1465, 1467, 1483, 1504, 1547, 1660, 3065, 3150, 3153, 3165, 3169, 3184, 3241, 3253, 3304
Zero-point energy: 394.2 kJ/mol
Entropy at 298.15 K (vibrations below 60 cm^-1 counted as 60): 413.2 J/(mol K)
Rotational constants (GHz): 2.292, 0.721, 0.575

CSc1nc(F)co1, C4H4FNOS:

Vibrational wavenumbers, cm⁻¹: 76, 150, 166, 196, 333, 358, 439, 523, 638, 704, 709, 723, 741, 953, 990, 1009, 1030, 1116, 1202, 1306, 1364, 1368, 1468, 1483, 1540, 1675, 3067, 3168, 3172, 3328
Zero-point energy: 209.3 kJ/mol
Entropy at 298.15 K (vibrations below 60 cm^-1 counted as 60): 362.2 J/(mol K)
Rotational constants (GHz): 4.168, 1.131, 0.894